Tautomeric equilibria (computed, isolated molecules, 298.15 K, ±2 kJ/mol):

tautomer A,tautomer B,ΔH (A to B) (kJ/mol),ΔG (A to B) (kJ/mol)
C=C(O)CC(N)C#N,CC(=O)CC(N)C#N,-44,-48
CC(O)=CC(N)C#N,CC(=O)CC(N)C#N,-31,-34
COC1=C(C(=O)O)C=CC(=O)C1,COc1cc(O)ccc1C(=O)O,-76,-72
COC1=CC(=O)C=CC1=C(O)O,COc1cc(O)ccc1C(=O)O,-89,-90
COC1=CC(=O)C=CC1C(=O)O,COc1cc(O)ccc1C(=O)O,-67,-65